Effects of one substituent, calculated (isolated molecules, 298.15 K, ±0.02 eV)

Addition of bromine to the C=C bond with BrBr

substituent	molecule	product	reaction enthalpy (eV)
methoxymethyl	COCC1=CC(Br)C1	COCC1(Br)CC(Br)C1Br	-1.473
H	BrC1C=CC1	BrC1CC(Br)C1Br	-1.346
mercapto	SC1=CC(Br)C1	SC1(Br)CC(Br)C1Br	-1.216
4-aminophenyl	Nc1ccc(C2=CC(Br)C2)cc1	Nc1ccc(C2(Br)CC(Br)C2Br)cc1	-1.177
methylthio	CSC1=CC(Br)C1	CSC1(Br)CC(Br)C1Br	-1.171
4-pyridyl	BrC1C=C(c2ccncc2)C1	BrC1CC(Br)(c2ccncc2)C1Br	-1.170

Bond dissociation enthalpy

substituent	molecule	product	bond dissociation enthalpy (eV)
methyl	COC(=O)C(C)N	[CH2]OC(=O)C(C)N + [H]	4.311
amino	COC(=O)C(N)N	[CH2]OC(=O)C(N)N + [H]	4.322
phenyl	COC(=O)C(N)c1ccccc1	[CH2]OC(=O)C(N)c1ccccc1 + [H]	4.324
chloro	COC(=O)C(N)Cl	[CH2]OC(=O)C(N)Cl + [H]	4.340
formyl	COC(=O)C(N)C=O	[CH2]OC(=O)C(N)C=O + [H]	4.342
benzyl	COC(=O)C(N)Cc1ccccc1	[CH2]OC(=O)C(N)Cc1ccccc1 + [H]	4.343
methylsulfonyl	COC(=O)C(N)S(C)(=O)=O	[CH2]OC(=O)C(N)S(C)(=O)=O + [H]	4.353
cyano	COC(=O)C(N)C#N	[CH2]OC(=O)C(N)C#N + [H]	4.356

Deprotonation enthalpy

substituent	molecule	product	deprotonation enthalpy (eV)
nitro	CC(=O)OCC(C)C[N+](=O)[O-]	CC(=O)OCC(C)[CH-][N+](=O)[O-]	15.205
formyl	CC(=O)OCC(C)CC=O	CC(=O)OCC(C)[CH-]C=O	15.575
acetyl	CC(=O)CC(C)COC(C)=O	CC(=O)[CH-]C(C)COC(C)=O	15.625
carboxy	CC(=O)OCC(C)CC(=O)O	CC(=O)OCC(C)[CH-]C(=O)O	15.702
methylsulfonyl	CC(=O)OCC(C)CS(C)(=O)=O	CC(=O)OCC(C)[CH-]S(C)(=O)=O	15.814
methoxycarbonyl	COC(=O)CC(C)COC(C)=O	COC(=O)[CH-]C(C)COC(C)=O	15.844
cyano	CC(=O)OCC(C)CC#N	CC(=O)OCC(C)[CH-]C#N	15.960
carbamoyl	CC(=O)OCC(C)CC(N)=O	CC(=O)OCC(C)[CH-]C(N)=O	16.008